Computed electron affinities of radicals (isolated molecules, 298.15 K, ±0.6 kcal/mol)

| radical | anion | electron affinity (kcal/mol) |
| --- | --- | --- |
| COC(=O)C1=Nc2ccccc2[N]1 | COC(=O)c1nc2ccccc2[n-]1 | 81.5 |